Relaxed molecules, computed positions (bohr). Atoms in no particular order

atom x y z
C1 2.131 -0.042 0.557
C2 -1.629 0.311 -1.974
H3 -4.028 -0.945 -4.918
N4 -0.273 -1.012 -0.231
H5 3.407 3.846 1.570
C6 3.148 -1.292 2.945
H7 0.307 3.042 2.718
O8 3.300 0.903 4.275
O9 -0.908 2.372 -2.702
H10 -0.729 -2.799 0.214
H11 -5.621 0.307 -2.285
H12 3.497 0.017 -0.982
C13 2.157 2.344 2.182
C14 -4.051 -0.886 -2.865
H15 -4.332 -2.782 -2.123
O16 3.621 -3.379 3.618

Bonds of each atom but hydrogen, with their lengths:
C1: N4 2.709, C6 2.881, H12 2.059, C13 2.887
C2: N4 2.574, O9 2.302, C14 2.845
N4: C1 2.709, C2 2.574, H10 1.897
C6: C1 2.881, O8 2.571, O16 2.243
O8: C6 2.571, C13 2.786
O9: C2 2.302
C13: C1 2.887, H5 2.048, H7 2.049, O8 2.786
C14: C2 2.845, H3 2.054, H11 2.055, H15 2.055
O16: C6 2.243

Double bonds: C2=O9, C6=O16

SMILES: CC(=O)N[C@H]1COC1=O

Atoms in the order of the SMILES: C14, C2, O9, N4, C1, C13, O8, C6, O16


atom x y z
H1 2.329 0.301 -3.764
O2 -0.572 -2.358 2.996
N3 -2.320 1.078 -0.570
H4 2.957 -1.573 1.734
S5 2.559 2.270 -2.189
C6 1.028 -1.548 1.029
H7 -2.245 -1.813 2.527
H8 0.920 -2.830 -0.601
C9 0.317 1.096 0.164
H10 -2.964 2.852 -0.853
H11 -2.537 0.137 -2.222
H12 0.531 2.393 1.748

Bonds of each atom but hydrogen, with their lengths:
O2: C6 2.662, H7 1.821
N3: C9 2.737, H10 1.908, H11 1.914
S5: H1 2.532, C9 3.456
C6: O2 2.662, H4 2.054, H8 2.077, C9 2.871
C9: N3 2.737, S5 3.456, C6 2.871, H12 2.058

SMILES: N[C@H](S)CO

Atoms in the order of the SMILES: N3, C9, S5, C6, O2


atom x y z
C1 -2.571 1.360 -2.100
C2 -0.545 4.686 -4.906
O3 1.672 -2.050 5.712
H4 0.697 -4.942 3.289
H5 -4.348 2.269 -2.667
C6 4.053 -3.039 6.371
H7 3.163 1.083 -5.364
H8 -1.492 4.535 0.400
C9 -1.606 -1.627 2.642
C10 -0.694 1.878 -4.285
H11 4.511 -2.341 8.246
H12 4.019 -5.107 6.405
H13 -3.795 -2.373 -3.502
H14 1.843 -1.201 -3.317
H15 -1.460 0.901 -5.939
C16 -1.320 1.185 2.463
H17 2.774 1.769 -2.124
H18 5.510 -2.424 5.041
H19 -2.414 5.474 -5.271
H20 -2.886 -2.069 4.207
C21 -2.638 -2.747 0.255
C22 -3.063 -1.418 -1.842
C23 1.924 0.813 -3.741
C24 0.906 -2.877 3.299
H25 0.615 4.997 -6.580
C26 -1.744 2.504 0.356
H27 -0.715 2.146 4.164
H28 -3.033 -4.759 0.271
H29 2.328 -2.371 1.876
H30 0.306 5.745 -3.359

Bonds of each atom but hydrogen, with their lengths:
C1: H5 2.075, C10 2.927, C22 2.833, C26 2.833
C2: C10 2.880, H19 2.061, H25 2.060, H30 2.059
O3: C6 2.661, C24 2.663
C6: O3 2.661, H11 2.052, H12 2.069, H18 2.066
C9: C16 2.832, H20 2.070, C21 2.831, C24 2.882
C10: C1 2.927, C2 2.880, H15 2.068, C23 2.878
C16: C9 2.832, C26 2.522, H27 2.045
C21: C9 2.831, C22 2.519, H28 2.050
C22: C1 2.833, H13 2.050, C21 2.519
C23: H7 2.060, C10 2.878, H14 2.060, H17 2.062
C24: O3 2.663, H4 2.076, C9 2.882, H29 2.074
C26: C1 2.833, H8 2.047, C16 2.522

Double bonds: C16=C26, C21=C22

SMILES: COC[C@@H]1C=C[C@H](C(C)C)C=C1

Atoms in the order of the SMILES: C6, O3, C24, C9, C21, C22, C1, C10, C2, C23, C26, C16


atom x y z
C1 -0.155 -2.010 -1.122
H2 -4.819 -1.976 0.370
H3 -6.140 7.498 2.923
H4 -4.564 -0.388 -2.541
O5 -1.132 -3.780 -2.176
C6 4.226 -3.398 -1.461
H7 3.485 -5.046 -2.434
O8 -1.468 -0.045 -0.177
H9 7.345 -0.948 1.942
C10 -7.542 6.032 2.587
H11 -8.436 5.569 4.379
C12 7.036 -3.269 -1.120
H13 7.642 -4.971 -0.122
N14 8.072 -1.089 0.180
C15 -4.157 -0.248 -0.528
H16 7.618 0.524 -0.739
C17 -6.348 3.804 1.483
H18 -8.973 6.792 1.322
H19 3.146 0.033 0.312
C20 -5.337 1.975 0.580
H21 7.914 -3.392 -2.986
C22 2.577 -1.665 -0.671

Bonds of each atom but hydrogen, with their lengths:
C1: O5 2.280, O8 2.545, C22 2.790
O5: C1 2.280
C6: H7 2.052, C12 2.834, C22 2.519
O8: C1 2.545, C15 2.719
C10: H3 2.056, H11 2.055, C17 2.758, H18 2.056
C12: C6 2.834, H13 2.064, N14 2.741, H21 2.066
N14: H9 1.911, C12 2.741, H16 1.911
C15: H2 2.057, H4 2.058, O8 2.719, C20 2.750
C17: C10 2.758, C20 2.277
C20: C15 2.750, C17 2.277
C22: C1 2.790, C6 2.519, H19 2.043

Double bonds: C1=O5, C6=C22
Triple bond: C17#C20

SMILES: CC#CCOC(=O)/C=C/CN

Atoms in the order of the SMILES: C10, C17, C20, C15, O8, C1, O5, C22, C6, C12, N14


atom x y z
H1 4.010 -5.186 0.862
H2 -1.095 -0.579 5.495
C3 0.703 2.538 -1.915
C4 0.731 -4.239 -4.220
H5 -2.500 2.297 6.525
H6 -0.819 -0.748 -5.595
H7 0.827 1.890 6.727
C8 -1.971 2.963 -1.033
H9 1.991 3.383 -0.551
C10 0.268 -1.658 -4.122
H11 3.350 -0.565 1.343
H12 0.014 -5.354 -5.777
O13 -0.456 2.517 3.187
N14 2.044 -5.500 -2.469
H15 0.944 3.435 -3.746
C16 -0.842 1.470 5.611
C17 -2.557 2.090 1.610
C18 2.944 -4.147 -0.541
S19 -4.169 4.092 -2.840
C20 1.218 -0.264 -2.103
H21 -2.980 0.058 1.518
C22 2.585 -1.557 -0.271
H23 -4.239 3.062 2.310

Bonds of each atom but hydrogen, with their lengths:
C3: C8 2.848, H9 2.058, H15 2.053, C20 2.855
C4: C10 2.624, H12 2.045, N14 2.526
C8: C3 2.848, C17 2.844, S19 3.061
C10: C4 2.624, H6 2.044, C20 2.631
O13: C16 2.669, C17 2.661
N14: C4 2.526, C18 2.521
C16: H2 2.068, H5 2.066, H7 2.051, O13 2.669
C17: C8 2.844, O13 2.661, H21 2.078, H23 2.065
C18: H1 2.046, N14 2.521, C22 2.629
S19: C8 3.061
C20: C3 2.855, C10 2.631, C22 2.626
C22: H11 2.043, C18 2.629, C20 2.626

Double bond: C8=S19
Aromatic bonds: C4:C10, C4:N14, C10:C20, N14:C18, C18:C22, C20:C22

SMILES: COCC(=S)Cc1ccncc1

Atoms in the order of the SMILES: C16, O13, C17, C8, S19, C3, C20, C22, C18, N14, C4, C10


atom x y z
H1 4.089 -0.764 -1.598
H2 0.674 6.120 -0.678
C3 -3.645 -4.925 -1.224
C4 -2.771 -0.956 1.231
C5 0.590 -2.875 -1.496
H6 0.968 -3.867 -3.265
H7 -3.148 -5.982 -2.931
C8 1.551 1.047 1.038
C9 2.628 5.466 -0.722
O10 -6.285 -4.427 -1.160
C11 4.785 3.759 3.054
C12 -1.292 1.517 1.306
H13 2.989 4.769 -2.628
H14 3.853 7.082 -0.386
C15 -2.241 -2.434 -1.188
C16 3.080 3.444 1.219
H17 1.509 0.764 -3.029
H18 1.247 -4.107 0.034
H19 2.130 -0.169 2.610
C20 2.066 -0.402 -1.414
H21 -2.913 -1.317 -2.798
H22 5.891 5.471 3.194
H23 -1.936 2.732 -0.239
H24 -1.670 2.526 3.065
H25 5.112 2.309 4.458
H26 -2.222 -2.128 2.849
H27 -7.166 -6.009 -1.130
H28 -3.076 -6.053 0.418
H29 -4.790 -0.599 1.402

Bonds of each atom but hydrogen, with their lengths:
C3: H7 2.068, O10 2.687, C15 2.860, H28 2.072
C4: C12 2.882, C15 2.884, H26 2.072, H29 2.057
C5: H6 2.063, C15 2.882, H18 2.071, C20 2.881
C8: C12 2.894, C16 2.849, H19 2.070, C20 2.894
C9: H2 2.061, H13 2.061, H14 2.055, C16 2.839
O10: C3 2.687, H27 1.811
C11: C16 2.525, H22 2.043, H25 2.045
C12: C4 2.882, C8 2.894, H23 2.068, H24 2.063
C15: C3 2.860, C4 2.884, C5 2.882, H21 2.072
C16: C8 2.849, C9 2.839, C11 2.525
C20: H1 2.063, C5 2.881, C8 2.894, H17 2.068

Double bond: C11=C16

SMILES: C=C(C)[C@@H]1CC[C@@H](CO)CC1

Atoms in the order of the SMILES: C11, C16, C9, C8, C20, C5, C15, C3, O10, C4, C12